**Geometry, computed (gas phase, Å, at the energy minimum)**

O=C(/C=C/c1ccccc1)CCl, C10H9ClO

21
O=C(/C=C/c1ccccc1)CCl C10H9ClO
C 1.496 -1.774 -1.845
H -3.450 2.641 0.471
O 0.976 -1.781 -2.942
H -2.559 2.830 2.773
Cl 4.009 -1.819 -0.749
C -0.895 1.523 2.396
C -0.242 0.733 1.465
C -2.054 2.214 2.044
H -0.552 -0.197 -1.846
C -0.736 0.616 0.160
C 2.695 -2.672 -1.599
C -1.898 1.315 -0.181
C 0.991 -0.980 -0.708
H 3.075 -3.024 -2.550
C -2.554 2.108 0.752
H 2.403 -3.514 -0.974
H 1.522 -1.055 0.230
H 0.659 0.207 1.751
H -0.504 1.606 3.400
H -2.286 1.232 -1.188
C -0.096 -0.208 -0.861

Rotational constants (GHz): 1.896, 0.331, 0.287

O=C(/C=C\c1ccccc1)CCl, C10H9ClO

21
O=C(/C=C\c1ccccc1)CCl C10H9ClO
O -3.203 0.859 -1.480
H -3.344 -0.466 0.758
H 3.220 -1.374 1.150
C -1.255 -0.365 -1.994
C -2.347 -0.274 0.384
H 3.798 0.809 0.136
H -0.297 0.108 -1.804
H -0.345 1.901 0.158
H -1.588 -0.160 -3.006
C 1.763 1.489 0.076
H 0.868 -1.918 1.657
C -2.326 0.145 -1.041
H 2.010 2.451 -0.351
C -1.301 -0.396 1.212
H -1.499 -0.754 2.216
C 1.119 -0.964 1.214
C 0.437 1.178 0.355
Cl -1.017 -2.122 -1.831
C 2.442 -0.658 0.926
C 0.100 -0.058 0.912
C 2.767 0.569 0.354

Rotational constants (GHz): 1.271, 0.578, 0.516